## Computed bond strengths (gas phase, 298.15 K, some bonds left out, machine-learned potential, ±0.5 kcal/mol)

### CN(C)CC=CCCO

bond	radicals formed	bond dissociation enthalpy (kcal/mol)
C-H	CN(C)C[C]=CCCO + [H]	108.1
C-H	CN(C)CC=[C]CCO + [H]	107.5
O-H	CN(C)CC=CCC[O] + [H]	107.4
C-C	[CH]=CCN(C)C + [CH2]CO	103.8
C-O	[CH2]CC=CCN(C)C + [OH]	96.9
C-H	[CH2]N(C)CC=CCCO + [H]	94.8
C-C	[CH2]N(C)C + [CH]=CCCO	94.7
C-H	CN(C)CC=CC[CH]O + [H]	92.2
C-H	CN(C)CC=C[CH]CO + [H]	87.7
C-N	[CH3] + C[N]CC=CCCO	80.8
C-H	CN(C)[CH]C=CCCO + [H]	80.7
C-C	[CH2]C=CCN(C)C + [CH2]O	74.5
C-N	C[N]C + [CH2]C=CCCO	66.9

### CN(C)CC=CCS

bond	radicals formed	bond dissociation enthalpy (kcal/mol)
C-H	CN(C)CC=[C]CS + [H]	109.8
C-H	CN(C)C[C]=CCS + [H]	109.5
C-C	[CH]=CCN(C)C + [CH2]S	95.6
C-C	[CH2]N(C)C + [CH]=CCS	93.6
C-H	[CH2]N(C)CC=CCS + [H]	93.4
S-H	CN(C)CC=CC[S] + [H]	87.6
C-H	CN(C)CC=C[CH]S + [H]	82.8
C-H	CN(C)[CH]C=CCS + [H]	79.9
C-N	[CH3] + C[N]CC=CCS	79.4
C-N	C[N]C + [CH2]C=CCS	65.0
C-S	[CH2]C=CCN(C)C + [SH]	60.7

### COC(=O)CC=CCF

bond	radicals formed	bond dissociation enthalpy (kcal/mol)
C-H	COC(=O)C[C]=CCF + [H]	110.5
C-H	COC(=O)CC=[C]CF + [H]	110.5
C-C	[CH]=CCC(=O)OC + [CH2]F	102.6
C-O	C[O] + O=[C]CC=CCF	100.4
C-H	[CH2]OC(=O)CC=CCF + [H]	99.6
C-F	[CH2]C=CCC(=O)OC + [F]	97.5
C-C	[CH2]C(=O)OC + [CH]=CCF	97.5
C-O	[CH3] + [O]C(=O)CC=CCF	88.2
C-H	COC(=O)CC=C[CH]F + [H]	85.1
C-H	COC(=O)[CH]C=CCF + [H]	81.8
C-C	CO[C]=O + [CH2]C=CCF	78.7

### COC(=O)CC=CCS

bond	radicals formed	bond dissociation enthalpy (kcal/mol)
C-H	COC(=O)CC=[C]CS + [H]	110.0
C-H	COC(=O)C[C]=CCS + [H]	109.7
C-O	C[O] + O=[C]CC=CCS	100.2
C-H	[CH2]OC(=O)CC=CCS + [H]	99.7
C-C	[CH2]C(=O)OC + [CH]=CCS	97.4
C-C	[CH]=CCC(=O)OC + [CH2]S	95.6
C-O	[CH3] + [O]C(=O)CC=CCS	87.8
S-H	COC(=O)CC=CC[S] + [H]	87.7
C-H	COC(=O)CC=C[CH]S + [H]	83.3
C-H	COC(=O)[CH]C=CCS + [H]	80.9
C-C	CO[C]=O + [CH2]C=CCS	78.4
C-S	[CH2]C=CCC(=O)OC + [SH]	60.8

### COCC=CCC(C)C

bond	radicals formed	bond dissociation enthalpy (kcal/mol)
C-H	COC[C]=CCC(C)C + [H]	109.6
C-H	COCC=[C]CC(C)C + [H]	108.1
C-H	[CH2]C(C)CC=CCOC + [H]	101.7
C-C	[CH]=CCOC + [CH2]C(C)C	101.7
C-C	[CH2]OC + [CH]=CCC(C)C	97.5
C-H	COCC=CC[C](C)C + [H]	97.3
C-H	[CH2]OCC=CCC(C)C + [H]	96.1
C-C	C[CH]CC=CCOC + [CH3]	88.9
C-H	COCC=C[CH]C(C)C + [H]	86.0
C-O	[CH3] + CC(C)CC=CC[O]	83.8
C-H	CO[CH]C=CCC(C)C + [H]	81.1
C-C	[CH2]C=CCOC + C[CH]C	73.8
C-O	C[O] + [CH2]C=CCC(C)C	70.5

### COCC=CCN(C)C

bond	radicals formed	bond dissociation enthalpy (kcal/mol)
C-H	COC[C]=CCN(C)C + [H]	109.8
C-H	COCC=[C]CN(C)C + [H]	109.6
C-C	[CH2]OC + [CH]=CCN(C)C	97.6
C-H	[CH2]OCC=CCN(C)C + [H]	96.0
C-C	[CH]=CCOC + [CH2]N(C)C	93.4
C-H	[CH2]N(C)CC=CCOC + [H]	92.7
C-O	[CH3] + CN(C)CC=CC[O]	83.9
C-H	CO[CH]C=CCN(C)C + [H]	81.5
C-N	C[N]CC=CCOC + [CH3]	79.6
C-H	COCC=C[CH]N(C)C + [H]	79.3
C-O	C[O] + [CH2]C=CCN(C)C	70.6
C-N	[CH2]C=CCOC + C[N]C	65.4

### COCC=CCOC

bond	radicals formed	bond dissociation enthalpy (kcal/mol)
C-H	COC[C]=CCOC + [H]	109.6
C-C	[CH2]OC + [CH]=CCOC	97.4
C-H	[CH2]OCC=CCOC + [H]	96.0
C-O	[CH3] + COCC=CC[O]	83.1
C-H	CO[CH]C=CCOC + [H]	80.6
C-O	C[O] + [CH2]C=CCOC	70.5

### COCC=CCOOC

bond	radicals formed	bond dissociation enthalpy (kcal/mol)
C-H	COCC=[C]COOC + [H]	110.0
C-H	COC[C]=CCOOC + [H]	109.9
C-C	[CH2]OC + [CH]=CCOOC	98.0
C-H	[CH2]OCC=CCOOC + [H]	96.7
C-O	[CH3] + COOCC=CC[O]	84.3
C-H	CO[CH]C=CCOOC + [H]	81.2
C-O	C[O] + [CH2]C=CCOOC	70.4
C-O	COCC=CCO[O] + [CH3]	67.2
C-O	[CH2]C=CCOC + CO[O]	54.1
O-O	COCC=CC[O] + C[O]	38.3